Conformers, calculated (isolated molecules, atoms numbered as in the SMILES, hydrogens last, ±0.1 kcal/mol)

COC(C[SiH3])(CC(=O)O)OC:

conformer: shape | relative energy (kcal/mol)
1: C1-O2-C3-C4 -59°; O2-C3-C4-Si5 -50°; O2-C3-C6-C7 -175°; C3-C6-C7-O8 -74°; C6-C7-O9-H22 -179° | 0.00
2: C1-O2-C3-C4 -178°; O2-C3-C4-Si5 -48°; O2-C3-C6-C7 -176°; C3-C6-C7-O8 -68°; C6-C7-O9-H22 -179° | 0.71
3: C1-O2-C3-C4 174°; O2-C3-C4-Si5 164°; O2-C3-C6-C7 -73°; C3-C6-C7-O8 140°; C6-C7-O9-H22 10°; hydrogen bond O9-H···O10 1.75 Å | 1.41
4: C1-O2-C3-C4 -58°; O2-C3-C4-Si5 167°; O2-C3-C6-C7 46°; C3-C6-C7-O8 -113°; C6-C7-O9-H22 -180° | 1.79
5: C1-O2-C3-C4 -178°; O2-C3-C4-Si5 22°; O2-C3-C6-C7 176°; C3-C6-C7-O8 -19°; C6-C7-O9-H22 178° | 2.26

CO[C@H]1O[C@H](OCc2cnoc2)OC[C@H]1COCCO:

1: C1-O2-C3-O4 67°; O4-C5-O6-C7 174°; C5-O6-C7-C8 -171°; O6-C7-C8-C9 -172°; C14-C15-C16-O17 -42°; O2 on C3 equatorial; O6 on C5 axial; C16 on C15 axial; hydrogen bond O20-H···O13 2.09 Å | 0.00
2: C1-O2-C3-O4 69°; O4-C5-O6-C7 71°; C5-O6-C7-C8 -92°; O6-C7-C8-C9 -60°; C14-C15-C16-O17 -61°; O2 on C3 equatorial; O6 on C5 axial; C16 on C15 axial; hydrogen bond O20-H···O17 2.30 Å | 0.53
3: C1-O2-C3-O4 69°; O4-C5-O6-C7 70°; C5-O6-C7-C8 -174°; O6-C7-C8-C9 177°; C14-C15-C16-O17 -55° | 3.68
4: C1-O2-C3-O4 70°; O4-C5-O6-C7 75°; C5-O6-C7-C8 80°; O6-C7-C8-C9 -161°; C14-C15-C16-O17 -55° | 3.96
5: C1-O2-C3-O4 66°; O4-C5-O6-C7 99°; C5-O6-C7-C8 -59°; O6-C7-C8-C9 -51°; C14-C15-C16-O17 -67° | 3.99

CO[C@H]1O[C@H](OCc2cnoc2)OC[C@@H]1COCCO:

1: C1-O2-C3-O4 -65°; O4-C5-O6-C7 57°; C5-O6-C7-C8 -99°; O6-C7-C8-C9 -64°; C14-C15-C16-O17 -65°; O2 on C3 equatorial; O6 on C5 axial; C16 on C15 equatorial; hydrogen bond O20-H···O2 1.95 Å | 0.00
2: C1-O2-C3-O4 67°; O4-C5-O6-C7 54°; C5-O6-C7-C8 57°; O6-C7-C8-C9 -88°; C14-C15-C16-O17 58°; O2 on C3 equatorial; O6 on C5 axial; C16 on C15 equatorial | 1.01
3: C1-O2-C3-O4 63°; O4-C5-O6-C7 -64°; C5-O6-C7-C8 -106°; O6-C7-C8-C9 -112°; C14-C15-C16-O17 64°; O2 on C3 axial; O6 on C5 equatorial; C16 on C15 axial | 3.74
4: C1-O2-C3-O4 73°; O4-C5-O6-C7 75°; C5-O6-C7-C8 -89°; O6-C7-C8-C9 -60°; C14-C15-C16-O17 -174° | 4.00
5: C1-O2-C3-O4 70°; O4-C5-O6-C7 -180°; C5-O6-C7-C8 -65°; O6-C7-C8-C9 -63°; C14-C15-C16-O17 65° | 4.19

CO[C@H]1O[C@@H](OCc2cnoc2)OC[C@H]1COCCO:

1: C1-O2-C3-O4 59°; O4-C5-O6-C7 -173°; C5-O6-C7-C8 -96°; O6-C7-C8-C9 -63°; C14-C15-C16-O17 -179°; O2 on C3 axial; O6 on C5 axial; C16 on C15 equatorial | 0.00
2: C1-O2-C3-O4 65°; O4-C5-O6-C7 173°; C5-O6-C7-C8 53°; O6-C7-C8-C9 -93°; C14-C15-C16-O17 -39°; O2 on C3 equatorial; O6 on C5 equatorial; C16 on C15 axial; hydrogen bond O20-H···O13 1.99 Å | 1.67
3: C1-O2-C3-O4 60°; O4-C5-O6-C7 176°; C5-O6-C7-C8 -102°; O6-C7-C8-C9 76°; C14-C15-C16-O17 -60°; hydrogen bond O20-H···N10 2.07 Å | 4.00
4: C1-O2-C3-O4 70°; O4-C5-O6-C7 61°; C5-O6-C7-C8 -117°; O6-C7-C8-C9 54°; C14-C15-C16-O17 -178° | 4.22
5: C1-O2-C3-O4 62°; O4-C5-O6-C7 61°; C5-O6-C7-C8 -84°; O6-C7-C8-C9 -42°; C14-C15-C16-O17 -58°; O2 on C3 equatorial; O6 on C5 equatorial; C16 on C15 axial | 4.50

CP(C)COCCO:

1: C1-P2-C4-O5 50°; P2-C4-O5-C6 180°; C4-O5-C6-C7 175°; O5-C6-C7-O8 -61°; C6-C7-O8-H21 51° | 0.00
2: C1-P2-C4-O5 -176°; P2-C4-O5-C6 -76°; C4-O5-C6-C7 -177°; O5-C6-C7-O8 60°; C6-C7-O8-H21 -51° | 1.09
3: C1-P2-C4-O5 73°; P2-C4-O5-C6 178°; C4-O5-C6-C7 174°; O5-C6-C7-O8 -62°; C6-C7-O8-H21 53° | 1.34
4: C1-P2-C4-O5 -172°; P2-C4-O5-C6 -103°; C4-O5-C6-C7 82°; O5-C6-C7-O8 -75°; C6-C7-O8-H21 81° | 1.86

O=C(Nc1nc[nH]n1)c1nnccc1CCO:

1: O1-C2-N3-C4 -4°; C2-N3-C4-N5 -170°; O1-C2-C9-N10 169°; C13-C14-C15-C16 -88°; C14-C15-C16-O17 -55°; hydrogen bond O17-H···O1 1.92 Å | 0.00
2: O1-C2-N3-C4 -1°; C2-N3-C4-N5 -176°; O1-C2-C9-N10 175°; C13-C14-C15-C16 -107°; C14-C15-C16-O17 -141°; hydrogen bond O17-H···O1 2.15 Å | 1.52
3: O1-C2-N3-C4 -1°; C2-N3-C4-N5 -179°; O1-C2-C9-N10 174°; C13-C14-C15-C16 -99°; C14-C15-C16-O17 -169° | 1.88
4: O1-C2-N3-C4 -1°; C2-N3-C4-N5 -177°; O1-C2-C9-N10 173°; C13-C14-C15-C16 -95°; C14-C15-C16-O17 63° | 1.99
5: O1-C2-N3-C4 0°; C2-N3-C4-N5 179°; O1-C2-C9-N10 -178°; C13-C14-C15-C16 -3°; C14-C15-C16-O17 65° | 3.05